## Calculated proton affinities of CC(CC#N)CCO (isolated molecules, 298.15 K, ±0.02 eV)

ion formed,atom,proton affinity (eV)
CC(CC#N)CC[OH2+],O,8.572
CC(CC#[NH+])CCO,N,8.509